Relaxed molecules: calculated positions (pm); atoms in no particular order

atom x y z
C1 397.5 223.3 -26.4
C2 -128.2 52.4 -248.1
H3 -256.9 -76.3 98.3
H4 -219.5 29.6 -302.0
C5 -39.2 -4.9 -31.8
C6 302.3 157.1 6.8
O7 -140.2 -14.2 -123.1
H8 -181.2 -218.0 29.0
C9 -161.4 -204.1 243.4
H10 215.5 -24.5 67.0
H11 51.9 178.9 -90.9
H12 140.7 117.2 135.1
C13 -169.1 -141.1 105.9
H14 -152.3 -127.4 320.0
H15 -120.2 160.3 -235.4
H16 -42.8 15.9 -305.0
C17 81.8 76.5 -67.8
H18 126.9 36.8 -158.9
N19 -48.2 -63.8 79.7
H20 -250.7 -263.2 263.8
C21 185.5 77.5 44.1
H22 481.9 281.4 -54.1
H23 -74.4 -269.3 250.4

Bonds of each atom but hydrogen, with their lengths:
C1: C6 120.6, H22 106.1
C2: H4 108.4, O7 142.1, H15 108.9, H16 108.9
C5: O7 136.5, C17 150.2, N19 126.4
C6: C1 120.6, C21 146.2
O7: C2 142.1, C5 136.5
C9: C13 151.4, H14 108.8, H20 109.0, H23 108.9
C13: H3 109.4, H8 109.4, C9 151.4, N19 145.9
C17: C5 150.2, H11 109.1, H18 109.1, C21 152.6
N19: C5 126.4, C13 145.9
C21: C6 146.2, H10 108.8, H12 108.9, C17 152.6

Double bond: C5=N19
Triple bond: C1#C6

C5=N19 Z: O7 and C13 on the same side

SMILES: C#CCC/C(=N/CC)OC

Atoms in the order of the SMILES: C1, C6, C21, C17, C5, N19, C13, C9, O7, C2

---

atom x y z
O1 -170.9 318.8 48.5
O2 127.2 -160.7 85.3
H3 -119.7 102.4 -112.4
C4 -63.6 33.2 -50.9
H5 -34.7 -32.2 156.5
N6 -162.7 120.7 154.9
N7 -228.4 213.8 67.9
C8 19.4 -52.0 -113.2
C9 -85.9 38.6 92.9
C10 237.5 -116.2 6.2
H11 320.9 -185.0 1.4
O12 -338.2 181.4 28.1
C13 109.6 -153.7 -55.7
H14 23.2 -47.3 -221.5
H15 261.1 -11.1 16.3
H16 105.2 -250.7 -104.2

Bonds of each atom but hydrogen, with their lengths:
O1: N7 121.3
O2: C10 142.8, C13 142.3
C4: H3 108.3, C8 134.3, C9 145.6
N6: N7 143.4, C9 128.4
N7: O1 121.3, N6 143.4, O12 121.2
C8: C4 134.3, C13 147.6, H14 108.5
C9: C4 145.6, H5 108.1, N6 128.4
C10: O2 142.8, H11 108.2, C13 147.0, H15 108.2
O12: N7 121.2
C13: O2 142.3, C8 147.6, C10 147.0, H16 108.5

Double bonds: C4=C8, N6=C9, N7=O12

N6=C9 Z: N7 and C4 on the same side
C4=C8 Z: C9 and C13 on the same side

SMILES: O=[N+]([O-])/N=C\C=C/[C@H]1CO1

Atoms in the order of the SMILES: O12, N7, O1, N6, C9, C4, C8, C13, C10, O2

---

atom x y z
H1 215.8 -204.1 -84.0
H2 302.9 -98.3 27.1
C3 237.5 -100.2 -59.8
H4 -219.6 -75.2 74.1
C5 -110.0 105.2 14.0
C6 -230.9 31.1 58.5
H7 -127.2 190.8 -49.9
C8 114.2 -26.8 -33.1
H9 -326.5 63.6 20.0
H10 290.9 -55.9 -143.7
C11 12.3 33.8 -10.5
S12 -159.3 135.7 187.4

Bonds of each atom but hydrogen, with their lengths:
C3: H1 108.9, H2 108.8, C8 146.0, H10 108.9
C5: C6 148.6, H7 108.2, C11 143.7, S12 182.8
C6: H4 108.0, C5 148.6, H9 108.1, S12 180.8
C8: C3 146.0, C11 120.7
C11: C5 143.7, C8 120.7
S12: C5 182.8, C6 180.8

Triple bond: C8#C11

SMILES: CC#C[C@H]1CS1

Atoms in the order of the SMILES: C3, C8, C11, C5, C6, S12